Vibrations of CN(C)c1nnc[nH]1, C4H8N4, calculated (gas phase, harmonic)

Harmonic vibrations (cm^-1): 44, 160, 195, 220, 252, 365, 384, 453, 503, 633, 664, 740, 817, 941, 973, 1021, 1049, 1082, 1107, 1127, 1182, 1218, 1262, 1292, 1391, 1451, 1459, 1476, 1494, 1501, 1510, 1517, 1551, 1629, 2993, 3010, 3096, 3107, 3136, 3166, 3274, 3689
Zero-point energy: 83.1 kcal/mol
Entropy at 298.15 K (vibrations below 60 cm^-1 counted as 60): 361.4 J/(mol K)
Rotational constants (GHz): 4.745, 1.683, 1.289